Bond dissociation enthalpies of CC(=O)C1CCCC1B(O)OCSc1cnc2c(n1)CCCCC2 (calculated, isolated molecules, 298.15 K, ±3 kJ/mol)

bond	radicals formed	bond dissociation enthalpy (kJ/mol)
B-O	CC(=O)C1CCCC1[B]OCSc1cnc2c(n1)CCCCC2 + [OH]	632
B-O	CC(=O)C1CCCC1[B]O + [O]CSc1cnc2c(n1)CCCCC2	589
O-H	CC(=O)C1CCCC1B([O])OCSc1cnc2c(n1)CCCCC2 + [H]	459
C-H	CC(=O)C1CCCC1B(O)OCSc1[c]nc2c(n1)CCCCC2 + [H]	452
C-B	CC(=O)C1[CH]CCC1 + O[B]OCSc1cnc2c(n1)CCCCC2	426
C-H	CC(=O)C1CCCC1B(O)OCSc1cnc2c(n1)CC[CH]CC2 + [H]	414
C-H	CC(=O)C1CCCC1B(O)OCSc1cnc2c(n1)C[CH]CCC2 + [H]	412
C-H	CC(=O)C1CCCC1B(O)OCSc1cnc2c(n1)CCC[CH]C2 + [H]	412
C-H	CC(=O)C1[CH]CCC1B(O)OCSc1cnc2c(n1)CCCCC2 + [H]	404
C-H	CC(=O)C1C[CH]CC1B(O)OCSc1cnc2c(n1)CCCCC2 + [H]	403
C-H	[CH2]C(=O)C1CCCC1B(O)OCSc1cnc2c(n1)CCCCC2 + [H]	403
C-H	CC(=O)C1CC[CH]C1B(O)OCSc1cnc2c(n1)CCCCC2 + [H]	402
C-H	CC(=O)C1CCCC1B(O)O[CH]Sc1cnc2c(n1)CCCCC2 + [H]	396
C-H	CC(=O)C1CCCC1B(O)OCSc1cnc2c(n1)[CH]CCCC2 + [H]	374
C-H	CC(=O)C1CCC[C]1B(O)OCSc1cnc2c(n1)CCCCC2 + [H]	371
C-H	CC(=O)C1CCCC1B(O)OCSc1cnc2c(n1)CCCC[CH]2 + [H]	369
C-O	CC(=O)C1CCCC1B([O])O + [CH2]Sc1cnc2c(n1)CCCCC2	360
C-S	CC(=O)C1CCCC1B(O)OC[S] + [c]1cnc2c(n1)CCCCC2	354
C-C	[CH3] + O=[C]C1CCCC1B(O)OCSc1cnc2c(n1)CCCCC2	352
C-C	C[C]=O + OB(OCSc1cnc2c(n1)CCCCC2)C1[CH]CCC1	341
C-H	CC(=O)[C]1CCCC1B(O)OCSc1cnc2c(n1)CCCCC2 + [H]	339
C-S	[CH2]OB(O)C1CCCC1C(C)=O + [S]c1cnc2c(n1)CCCCC2	296